## Conformers, calculated (isolated molecules, atoms numbered as in the SMILES, hydrogens last, ±0.1 kcal/mol)

### C=CC[C@@H](C=C)N/C=C/CC#N

conformer  shape                                                                                       energy above the lowest (kcal/mol)
1          C1-C2-C3-C4 119°; C2-C3-C4-C5 176°; C3-C4-C5-C6 113°; C3-C4-N7-C8 156°; C4-N7-C8-C9 18°     0.00
2          C1-C2-C3-C4 116°; C2-C3-C4-C5 179°; C3-C4-C5-C6 -105°; C3-C4-N7-C8 161°; C4-N7-C8-C9 14°    0.19
3          C1-C2-C3-C4 114°; C2-C3-C4-C5 178°; C3-C4-C5-C6 -117°; C3-C4-N7-C8 173°; C4-N7-C8-C9 -148°  0.89
4          C1-C2-C3-C4 -123°; C2-C3-C4-C5 64°; C3-C4-C5-C6 -116°; C3-C4-N7-C8 169°; C4-N7-C8-C9 -12°   2.39
5          C1-C2-C3-C4 115°; C2-C3-C4-C5 -62°; C3-C4-C5-C6 141°; C3-C4-N7-C8 68°; C4-N7-C8-C9 15°      2.43

### C=CC[C@@H](C=C)N/C=C\CC#N

conformer  shape                                                                                        energy above the lowest (kcal/mol)
1          C1-C2-C3-C4 -108°; C2-C3-C4-C5 -65°; C3-C4-C5-C6 133°; C3-C4-N7-C8 70°; C4-N7-C8-C9 -141°    0.00
2          C1-C2-C3-C4 119°; C2-C3-C4-C5 -178°; C3-C4-C5-C6 -117°; C3-C4-N7-C8 -169°; C4-N7-C8-C9 167°  0.16
3          C1-C2-C3-C4 113°; C2-C3-C4-C5 -62°; C3-C4-C5-C6 -118°; C3-C4-N7-C8 172°; C4-N7-C8-C9 162°    0.52
4          C1-C2-C3-C4 -107°; C2-C3-C4-C5 -68°; C3-C4-C5-C6 -14°; C3-C4-N7-C8 69°; C4-N7-C8-C9 -146°    0.96
5          C1-C2-C3-C4 -108°; C2-C3-C4-C5 -63°; C3-C4-C5-C6 -116°; C3-C4-N7-C8 175°; C4-N7-C8-C9 156°   1.24

### O=C1C[C@@H]1c1cccs1

conformer  shape             energy above the lowest (kcal/mol)
1          C3-C4-C5-C6 -95°  0.00
2          C3-C4-C5-C6 28°   0.83
3          C3-C4-C5-C6 59°   1.15

### C=C[C@@H](S/C=C\C(F)(F)F)c1ccco1

conformer  shape                                                                                         energy above the lowest (kcal/mol)
1          C1-C2-C3-S4 -117°; C2-C3-S4-C5 58°; C3-S4-C5-C6 170°; C5-C6-C7-F8 -109°; C2-C3-C11-C12 -114°  0.00
2          C1-C2-C3-S4 -128°; C2-C3-S4-C5 57°; C3-S4-C5-C6 177°; C5-C6-C7-F8 127°; C2-C3-C11-C12 115°    0.11
3          C1-C2-C3-S4 -2°; C2-C3-S4-C5 71°; C3-S4-C5-C6 -174°; C5-C6-C7-F8 119°; C2-C3-C11-C12 -20°     0.22
4          C1-C2-C3-S4 115°; C2-C3-S4-C5 -62°; C3-S4-C5-C6 -172°; C5-C6-C7-F8 -11°; C2-C3-C11-C12 128°   0.35
5          C1-C2-C3-S4 116°; C2-C3-S4-C5 73°; C3-S4-C5-C6 -169°; C5-C6-C7-F8 174°; C2-C3-C11-C12 -6°     1.31

### C[C@@H](Nc1nsc(O)n1)c1ccc2cc(S(N)(=O)=O)ccc2c1

conformer  shape                                                                                              energy above the lowest (kcal/mol)
1          C1-C2-N3-C4 -169°; C2-N3-C4-N5 18°; S6-C7-O8-H29 180°; C1-C2-C10-C11 -61°; C14-C15-S16-N17 -108°   0.00
2          C1-C2-N3-C4 -160°; C2-N3-C4-N5 -11°; S6-C7-O8-H29 -179°; C1-C2-C10-C11 80°; C14-C15-S16-N17 112°   0.05
3          C1-C2-N3-C4 -80°; C2-N3-C4-N5 14°; S6-C7-O8-H29 179°; C1-C2-C10-C11 -65°; C14-C15-S16-N17 -112°    0.57
4          C1-C2-N3-C4 -167°; C2-N3-C4-N5 18°; S6-C7-O8-H29 -180°; C1-C2-C10-C11 126°; C14-C15-S16-N17 -107°  0.67
5          C1-C2-N3-C4 -157°; C2-N3-C4-N5 19°; S6-C7-O8-H29 180°; C1-C2-C10-C11 146°; C14-C15-S16-N17 110°    0.78

### CC#C[C@@H](F)COC

conformer  shape                               energy above the lowest (kcal/mol)
1          C3-C4-C6-O7 170°; C4-C6-O7-C8 175°  0.00
2          C3-C4-C6-O7 171°; C4-C6-O7-C8 85°   0.11
3          C3-C4-C6-O7 69°; C4-C6-O7-C8 -176°  0.68
4          C3-C4-C6-O7 177°; C4-C6-O7-C8 -80°  1.02
5          C3-C4-C6-O7 -46°; C4-C6-O7-C8 -71°  1.14